Bonds broken and formed (computed, gas phase, 298.15 K, bond dissociation enthalpies in kcal/mol, from a machine-learned potential, ±0.4 kcal/mol):

C=COCO + Cl (hydrogen chloride) -> C=COC(O)Cl + [H][H] (hydrogen); broken C-H in C=COCO 96.5, Cl-H in Cl (hydrogen chloride) 103.0; formed C-Cl in C=COC(O)Cl 83.7, H-H in [H][H] (hydrogen) 104.1; ΔH 199.5 - 187.8 = 11.7 kcal/mol